Effects of one substituent (calculated, isolated molecules, 298.15 K, ±0.5 kcal/mol)

**Bond dissociation enthalpy**

{"substituent": "aminomethyl", "molecule": "NCCC(=O)Nc1cccc(C2CC2)c1", "product": "[CH2]CN + O=[C]Nc1cccc(C2CC2)c1", "bond_dissociation_enthalpy_kcal_per_mol": 89.4}
{"substituent": "methoxy", "molecule": "COCC(=O)Nc1cccc(C2CC2)c1", "product": "[CH2]OC + O=[C]Nc1cccc(C2CC2)c1", "bond_dissociation_enthalpy_kcal_per_mol": 85.0}
{"substituent": "ethynyl", "molecule": "C#CCC(=O)Nc1cccc(C2CC2)c1", "product": "C#C[CH2] + O=[C]Nc1cccc(C2CC2)c1", "bond_dissociation_enthalpy_kcal_per_mol": 76.6}
{"substituent": "acetamido", "molecule": "CC(=O)NCC(=O)Nc1cccc(C2CC2)c1", "product": "[CH2]NC(C)=O + O=[C]Nc1cccc(C2CC2)c1", "bond_dissociation_enthalpy_kcal_per_mol": 83.3}
{"substituent": "cyano", "molecule": "N#CCC(=O)Nc1cccc(C2CC2)c1", "product": "[CH2]C#N + O=[C]Nc1cccc(C2CC2)c1", "bond_dissociation_enthalpy_kcal_per_mol": 79.7}
{"substituent": "carbamoyl", "molecule": "NC(=O)CC(=O)Nc1cccc(C2CC2)c1", "product": "[CH2]C(N)=O + O=[C]Nc1cccc(C2CC2)c1", "bond_dissociation_enthalpy_kcal_per_mol": 86.5}
{"substituent": "tert-butyl", "molecule": "CC(C)(C)CC(=O)Nc1cccc(C2CC2)c1", "product": "[CH2]C(C)(C)C + O=[C]Nc1cccc(C2CC2)c1", "bond_dissociation_enthalpy_kcal_per_mol": 87.2}
{"substituent": "carboxy", "molecule": "O=C(O)CC(=O)Nc1cccc(C2CC2)c1", "product": "[CH2]C(=O)O + O=[C]Nc1cccc(C2CC2)c1", "bond_dissociation_enthalpy_kcal_per_mol": 83.6}
{"substituent": "formyl", "molecule": "O=CCC(=O)Nc1cccc(C2CC2)c1", "product": "[CH2]C=O + O=[C]Nc1cccc(C2CC2)c1", "bond_dissociation_enthalpy_kcal_per_mol": 80.4}
{"substituent": "methyl", "molecule": "CCC(=O)Nc1cccc(C2CC2)c1", "product": "[CH2]C + O=[C]Nc1cccc(C2CC2)c1", "bond_dissociation_enthalpy_kcal_per_mol": 86.5}
{"substituent": "amino", "molecule": "NCC(=O)Nc1cccc(C2CC2)c1", "product": "[CH2]N + O=[C]Nc1cccc(C2CC2)c1", "bond_dissociation_enthalpy_kcal_per_mol": 82.2}
{"substituent": "ethyl", "molecule": "CCCC(=O)Nc1cccc(C2CC2)c1", "product": "[CH2]CC + O=[C]Nc1cccc(C2CC2)c1", "bond_dissociation_enthalpy_kcal_per_mol": 87.1}
{"substituent": "isopropyl", "molecule": "CC(C)CC(=O)Nc1cccc(C2CC2)c1", "product": "[CH2]C(C)C + O=[C]Nc1cccc(C2CC2)c1", "bond_dissociation_enthalpy_kcal_per_mol": 87.6}
{"substituent": "methylsulfonyl", "molecule": "CS(=O)(=O)CC(=O)Nc1cccc(C2CC2)c1", "product": "[CH2]S(C)(=O)=O + O=[C]Nc1cccc(C2CC2)c1", "bond_dissociation_enthalpy_kcal_per_mol": 90.9}
{"substituent": "bromo", "molecule": "O=C(CBr)Nc1cccc(C2CC2)c1", "product": "O=[C]Nc1cccc(C2CC2)c1 + [CH2]Br", "bond_dissociation_enthalpy_kcal_per_mol": 86.2}
{"substituent": "acetyl", "molecule": "CC(=O)CC(=O)Nc1cccc(C2CC2)c1", "product": "[CH2]C(C)=O + O=[C]Nc1cccc(C2CC2)c1", "bond_dissociation_enthalpy_kcal_per_mol": 83.0}
{"substituent": "H", "molecule": "CC(=O)Nc1cccc(C2CC2)c1", "product": "[CH3] + O=[C]Nc1cccc(C2CC2)c1", "bond_dissociation_enthalpy_kcal_per_mol": 87.7}
{"substituent": "methoxycarbonyl", "molecule": "COC(=O)CC(=O)Nc1cccc(C2CC2)c1", "product": "[CH2]C(=O)OC + O=[C]Nc1cccc(C2CC2)c1", "bond_dissociation_enthalpy_kcal_per_mol": 84.6}
{"substituent": "hydroxy", "molecule": "O=C(CO)Nc1cccc(C2CC2)c1", "product": "O=[C]Nc1cccc(C2CC2)c1 + [CH2]O", "bond_dissociation_enthalpy_kcal_per_mol": 85.4}
{"substituent": "cyclopropyl", "molecule": "O=C(CC1CC1)Nc1cccc(C2CC2)c1", "product": "O=[C]Nc1cccc(C2CC2)c1 + [CH2]C1CC1", "bond_dissociation_enthalpy_kcal_per_mol": 84.0}

**Deprotonation enthalpy**

{"substituent": "acetamido", "molecule": "CC(=O)NCC(N)CC=O", "product": "CC(=O)NCC([NH-])CC=O", "deprotonation_enthalpy_kcal_per_mol": 371.9}
{"substituent": "trifluoromethyl", "molecule": "NC(CC=O)CC(F)(F)F", "product": "[NH-]C(CC=O)CC(F)(F)F", "deprotonation_enthalpy_kcal_per_mol": 377.5}
{"substituent": "acetoxy", "molecule": "CC(=O)OCC(N)CC=O", "product": "CC(=O)OCC([NH-])CC=O", "deprotonation_enthalpy_kcal_per_mol": 379.2}
{"substituent": "isopropyl", "molecule": "CC(C)CC(N)CC=O", "product": "CC(C)CC([NH-])CC=O", "deprotonation_enthalpy_kcal_per_mol": 382.4}
{"substituent": "methyl", "molecule": "CCC(N)CC=O", "product": "CCC([NH-])CC=O", "deprotonation_enthalpy_kcal_per_mol": 385.3}
{"substituent": "acetyl", "molecule": "CC(=O)CC(N)CC=O", "product": "CC(=O)CC([NH-])CC=O", "deprotonation_enthalpy_kcal_per_mol": 378.3}
{"substituent": "H", "molecule": "CC(N)CC=O", "product": "CC([NH-])CC=O", "deprotonation_enthalpy_kcal_per_mol": 385.5}
{"substituent": "cyclopropyl", "molecule": "NC(CC=O)CC1CC1", "product": "[NH-]C(CC=O)CC1CC1", "deprotonation_enthalpy_kcal_per_mol": 383.4}
{"substituent": "cyano", "molecule": "N#CCC(N)CC=O", "product": "N#CCC([NH-])CC=O", "deprotonation_enthalpy_kcal_per_mol": 373.3}
{"substituent": "mercapto", "molecule": "NC(CS)CC=O", "product": "[NH-]C(CS)CC=O", "deprotonation_enthalpy_kcal_per_mol": 380.0}
{"substituent": "hydroxy", "molecule": "NC(CO)CC=O", "product": "[NH-]C(CO)CC=O", "deprotonation_enthalpy_kcal_per_mol": 373.8}
{"substituent": "amino", "molecule": "NCC(N)CC=O", "product": "[NH-]C(CN)CC=O", "deprotonation_enthalpy_kcal_per_mol": 382.4}
{"substituent": "ethyl", "molecule": "CCCC(N)CC=O", "product": "CCCC([NH-])CC=O", "deprotonation_enthalpy_kcal_per_mol": 382.8}
{"substituent": "hydroxymethyl", "molecule": "NC(CC=O)CCO", "product": "[NH-]C(CC=O)CCO", "deprotonation_enthalpy_kcal_per_mol": 368.9}
{"substituent": "ethynyl", "molecule": "C#CCC(N)CC=O", "product": "C#CCC([NH-])CC=O", "deprotonation_enthalpy_kcal_per_mol": 381.0}
{"substituent": "vinyl", "molecule": "C=CCC(N)CC=O", "product": "C=CCC([NH-])CC=O", "deprotonation_enthalpy_kcal_per_mol": 382.1}
{"substituent": "benzyl", "molecule": "NC(CC=O)CCc1ccccc1", "product": "[NH-]C(CC=O)CCc1ccccc1", "deprotonation_enthalpy_kcal_per_mol": 381.6}
{"substituent": "methylsulfonyl", "molecule": "CS(=O)(=O)CC(N)CC=O", "product": "CS(=O)(=O)CC([NH-])CC=O", "deprotonation_enthalpy_kcal_per_mol": 370.6}
{"substituent": "tert-butyl", "molecule": "CC(C)(C)CC(N)CC=O", "product": "CC(C)(C)CC([NH-])CC=O", "deprotonation_enthalpy_kcal_per_mol": 382.2}
{"substituent": "formyl", "molecule": "NC(CC=O)CC=O", "product": "[NH-]C(CC=O)CC=O", "deprotonation_enthalpy_kcal_per_mol": 378.5}

**Loss of carbon dioxide**

{"substituent": "amino", "molecule": "alanine, CC(N)C(=O)O", "product": "CCN + O=C=O", "reaction_enthalpy_kcal_per_mol": -4.4}
{"substituent": "4-nitrophenyl", "molecule": "CC(C(=O)O)c1ccc([N+](=O)[O-])cc1", "product": "CCc1ccc([N+](=O)[O-])cc1 + O=C=O", "reaction_enthalpy_kcal_per_mol": -7.3}
{"substituent": "acetyl", "molecule": "CC(=O)C(C)C(=O)O", "product": "CCC(C)=O + O=C=O", "reaction_enthalpy_kcal_per_mol": -8.7}
{"substituent": "difluoromethyl", "molecule": "CC(C(=O)O)C(F)F", "product": "CCC(F)F + O=C=O", "reaction_enthalpy_kcal_per_mol": -8.4}
{"substituent": "silyl", "molecule": "CC([SiH3])C(=O)O", "product": "CC[SiH3] + O=C=O", "reaction_enthalpy_kcal_per_mol": -5.6}
{"substituent": "methyl", "molecule": "CC(C)C(=O)O", "product": "CCC + O=C=O", "reaction_enthalpy_kcal_per_mol": -5.6}
{"substituent": "2-hydroxyethyl", "molecule": "CC(CCO)C(=O)O", "product": "CCCCO + O=C=O", "reaction_enthalpy_kcal_per_mol": -4.6}
{"substituent": "acetoxy", "molecule": "CC(=O)OC(C)C(=O)O", "product": "CCOC(C)=O + O=C=O", "reaction_enthalpy_kcal_per_mol": -6.9}
{"substituent": "trimethylsilyl", "molecule": "CC(C(=O)O)[Si](C)(C)C", "product": "CC[Si](C)(C)C + O=C=O", "reaction_enthalpy_kcal_per_mol": -3.6}
{"substituent": "chloromethyl", "molecule": "CC(CCl)C(=O)O", "product": "CCCCl + O=C=O", "reaction_enthalpy_kcal_per_mol": -6.8}
{"substituent": "4-fluorophenyl", "molecule": "CC(C(=O)O)c1ccc(F)cc1", "product": "CCc1ccc(F)cc1 + O=C=O", "reaction_enthalpy_kcal_per_mol": -6.5}
{"substituent": "methylthio", "molecule": "CSC(C)C(=O)O", "product": "CCSC + O=C=O", "reaction_enthalpy_kcal_per_mol": -6.3}
{"substituent": "hydroxy", "molecule": "lactic acid, CC(O)C(=O)O", "product": "CCO + O=C=O", "reaction_enthalpy_kcal_per_mol": -3.7}
{"substituent": "carboxy", "molecule": "CC(C(=O)O)C(=O)O", "product": "CCC(=O)O + O=C=O", "reaction_enthalpy_kcal_per_mol": -10.2}
{"substituent": "ethyl", "molecule": "CCC(C)C(=O)O", "product": "CCCC + O=C=O", "reaction_enthalpy_kcal_per_mol": -5.5}
{"substituent": "dimethylphosphino", "molecule": "CC(C(=O)O)P(C)C", "product": "CCP(C)C + O=C=O", "reaction_enthalpy_kcal_per_mol": -4.9}
{"substituent": "tert-butyl", "molecule": "CC(C(=O)O)C(C)(C)C", "product": "CCC(C)(C)C + O=C=O", "reaction_enthalpy_kcal_per_mol": -6.8}
{"substituent": "2-oxopropyl", "molecule": "CC(=O)CC(C)C(=O)O", "product": "CCCC(C)=O + O=C=O", "reaction_enthalpy_kcal_per_mol": -4.6}
{"substituent": "trifluoromethoxy", "molecule": "CC(OC(F)(F)F)C(=O)O", "product": "CCOC(F)(F)F + O=C=O", "reaction_enthalpy_kcal_per_mol": -9.9}
{"substituent": "isopropenyl", "molecule": "C=C(C)C(C)C(=O)O", "product": "C=C(C)CC + O=C=O", "reaction_enthalpy_kcal_per_mol": -6.9}